# Calculated tautomeric equilibria (gas phase, 298.15 K, machine-learned potential, ±0.03 eV)

tautomer A	tautomer B	ΔH (A to B) (eV)	ΔG (A to B) (eV)	B at equilibrium (%)
CCc1cccc(C(O)=NCC(=N)O)c1	CCc1cccc(C(=O)NCC(N)=O)c1	-1.124	-1.115	>99
CCc1cccc(C(O)=NC=C(N)O)c1	CCc1cccc(C(=O)NCC(N)=O)c1	-1.306	-1.292	>99
CCc1cccc(C(=O)NCC(=N)O)c1	CCc1cccc(C(=O)NCC(N)=O)c1	-0.594	-0.578	>99
CCc1cccc(C(O)=NCC(N)=O)c1	CCc1cccc(C(=O)NCC(N)=O)c1	-0.507	-0.523	>99
CCc1cccc(C(O)=NCC2CC2)c1	CCc1cccc(C(=O)NCC2CC2)c1	-0.628	-0.654	>99
CCc1cccc(C(O)=NCCN)c1	CCc1cccc(C(=O)NCCN)c1	-0.453	-0.496	>99
CCc1cccc(C(O)=NCN(C)C)c1	CCc1cccc(C(=O)NCN(C)C)c1	-0.375	-0.397	>99
CCc1cccc(C(O)=NCN)c1	CCc1cccc(C(=O)NCN)c1	-0.483	-0.509	>99
CCc1cccc(C(O)=NCNC(C)=O)c1	CCc1cccc(C(=O)NCNC(C)=O)c1	-0.748	-0.717	>99
C=C(O)NCN=C(O)c1cccc(CC)c1	CCc1cccc(C(=O)NCNC(C)=O)c1	-1.699	-1.742	>99
CCc1cccc(C(O)=NCN=C(C)O)c1	CCc1cccc(C(=O)NCNC(C)=O)c1	-1.104	-1.161	>99
C=C(O)NCNC(=O)c1cccc(CC)c1	CCc1cccc(C(=O)NCNC(C)=O)c1	-1.165	-1.209	>99
CCc1cccc(C(O)=NCO)c1	CCc1cccc(C(=O)NCO)c1	-0.576	-0.581	>99
C=C(O)OCN=C(O)c1cccc(CC)c1	CCc1cccc(C(=O)NCOC(C)=O)c1	-1.727	-1.765	>99
C=C(O)OCNC(=O)c1cccc(CC)c1	CCc1cccc(C(=O)NCOC(C)=O)c1	-1.197	-1.221	>99
CCc1cccc(C(O)=NCOC(C)=O)c1	CCc1cccc(C(=O)NCOC(C)=O)c1	-0.566	-0.600	>99
CCc1cccc(C(=O)NC=[N+]([O-])O)c1	CCc1cccc(C(=O)NC[N+](=O)[O-])c1	-0.420	-0.405	>99
CCc1cccc(C(O)=NC[N+](=O)[O-])c1	CCc1cccc(C(=O)NC[N+](=O)[O-])c1	-0.557	-0.584	>99
CCc1cccc(C(O)=NC=[N+]([O-])O)c1	CCc1cccc(C(=O)NC[N+](=O)[O-])c1	-0.704	-0.731	>99
CCc1cccc(C(O)=NCc2ccccc2)c1	CCc1cccc(C(=O)NCc2ccccc2)c1	-0.596	-0.601	>99
CN(C)CN=C(O)c1cccc(C#N)c1	CN(C)CNC(=O)c1cccc(C#N)c1	-0.322	-0.348	>99
CN(C)CN=C(O)c1cccc(C(=O)O)c1	CN(C)CNC(=O)c1cccc(C(=O)O)c1	-0.337	-0.373	>99